# Geometry and vibrations, calculated (gas phase, Å, at the energy minimum)

## [N-]=[N+]=CC(=O)CN, C3H5N3O

12
C3H5N3O
H 0.0782 -2.3754 0.8238
N 0.6918 2.0272 -0.5466
C 0.2083 -0.7495 -0.3655
O -1.2054 -0.1014 1.4643
H 1.2930 -0.6376 -0.2920
C -0.1299 1.6600 0.4049
H -1.1535 -2.2291 -0.1960
H -0.0546 -0.4769 -1.3906
H -0.5388 2.4414 1.0210
N -0.1487 -2.1292 -0.1311
C -0.4451 0.2523 0.5831
N 1.4047 2.3184 -1.3753

Harmonic vibrations (cm^-1): 54, 129, 130, 184, 273, 383, 449, 529, 544, 604, 666, 796, 910, 942, 1155, 1161, 1176, 1216, 1347, 1400, 1402, 1472, 1681, 1725, 2142, 3032, 3073, 3256, 3509, 3583
Zero-point energy: 2.413 eV
Entropy at 298.15 K (vibrations below 60 cm^-1 counted as 60): 360.2 J/(mol K)
Rotational constants (GHz): 5.109, 1.786, 1.344

## C[S@@](=O)[C@@H]1CC[C@@H](C(N)=O)C1=O, C7H11NO3S

23
C7H11NO3S
H 0.3338 -0.4645 2.1776
H 2.8915 3.0006 0.2647
H -1.2677 -1.1711 1.9376
H -1.2307 -2.9478 -2.7445
C -0.5217 -0.5089 1.5031
C 0.4160 0.2438 -0.5791
C -0.0533 -1.0059 0.1398
H -1.0500 1.5234 2.1250
H 0.1209 -1.7928 -2.5219
C -0.5317 -2.5150 -2.0341
O -2.1012 -2.7131 0.0840
O 1.2032 2.3959 2.0058
H 2.0241 2.2306 -1.0204
N 2.0341 2.6189 -0.0923
C -0.0805 1.4664 0.1848
S -1.5023 -1.6751 -0.7830
O 1.0773 0.2729 -1.5931
C 1.1183 2.1953 0.8128
H 0.0423 -3.2983 -1.5422
C -1.0405 0.9093 1.2296
H -0.5367 2.1559 -0.5263
H -2.0488 0.8679 0.8179
H 0.7036 -1.7886 0.1541

Harmonic vibrations (cm^-1): 43, 52, 69, 93, 146, 196, 231, 243, 283, 307, 348, 365, 412, 443, 464, 531, 561, 588, 636, 672, 694, 704, 743, 836, 870, 901, 928, 962, 967, 1022, 1052, 1075, 1116, 1126, 1144, 1171, 1196, 1224, 1248, 1285, 1296, 1335, 1346, 1352, 1367, 1459, 1473, 1487, 1504, 1636, 1766, 1777, 3043, 3063, 3070, 3083, 3100, 3125, 3146, 3151, 3162, 3572, 3710
Zero-point energy: 4.958 eV
Entropy at 298.15 K (vibrations below 60 cm^-1 counted as 60): 461.6 J/(mol K)
Rotational constants (GHz): 1.771, 0.531, 0.440

## C[S@@](=O)[C@H]1CC[C@@H](C(N)=O)C1=O, C7H11NO3S

23
C7H11NO3S
H 1.9467 -0.5117 1.9535
S 0.9850 -1.8294 0.2114
C 0.6159 0.8912 0.0361
H -2.6225 0.7312 2.2308
H 0.0981 -1.3801 -2.3835
C -0.7581 1.2957 -0.4868
C -1.7621 1.5947 0.6200
C -1.1505 0.1781 -1.4605
H -1.6878 -0.6047 -0.9293
H -1.7841 0.5439 -2.2641
H 3.1857 -1.3913 1.0017
O 1.2241 1.4261 0.9277
C 1.1274 -0.3013 -0.7750
H 2.1850 -0.1983 -1.0152
N -1.9920 0.5679 1.4677
O -0.3435 -1.7932 0.8884
H -1.4740 -0.2989 1.4142
H -0.6163 2.2380 -1.0198
C 2.2027 -1.4488 1.4659
H 2.1679 -2.2789 2.1671
O -2.3177 2.6742 0.6959
C 0.1879 -0.3729 -1.9786
H 0.5821 0.2687 -2.7676

Harmonic vibrations (cm^-1): 46, 60, 116, 150, 165, 180, 209, 231, 269, 286, 358, 381, 388, 428, 464, 557, 588, 602, 629, 671, 684, 711, 766, 854, 878, 923, 941, 958, 977, 995, 1055, 1066, 1095, 1127, 1144, 1158, 1186, 1229, 1257, 1283, 1309, 1342, 1347, 1363, 1384, 1456, 1466, 1496, 1510, 1659, 1762, 1788, 3049, 3055, 3066, 3086, 3098, 3106, 3141, 3154, 3168, 3492, 3696
Zero-point energy: 4.963 eV
Entropy at 298.15 K (vibrations below 60 cm^-1 counted as 60): 453.7 J/(mol K)
Rotational constants (GHz): 1.360, 0.640, 0.602

## CS[C@@H](COc1cc(N)ccc1OC(F)(F)F)Sc1cnon1, C12H12F3N3O3S2

35
C12H12F3N3O3S2
H -4.8883 -1.3391 2.3095
C 3.9896 -1.2643 0.7664
C -0.6178 -0.1684 -0.8631
O -4.1860 -2.9240 -0.3288
H 1.2557 -1.7898 -1.1642
H -0.1863 -0.1195 -1.8675
C -4.4962 -1.6781 1.3674
H 3.1157 -3.1755 -1.7294
C 2.2110 2.7149 1.4427
C -3.1557 2.9261 -1.6390
H -0.8379 -1.2080 -0.6117
O 0.2641 0.4072 0.0784
C 3.1616 -1.8567 -0.1840
F 1.8930 2.8894 0.1624
C 1.4697 -0.1821 0.2474
H -3.8900 2.7369 -0.8593
C 1.8974 -1.3123 -0.4380
F 1.5897 3.6296 2.1637
H 4.9609 -1.6888 0.9778
N -3.3731 -1.8274 -0.5400
O 1.8517 1.5058 1.9142
S -1.5204 2.3896 -1.1071
N -4.8642 -2.8091 0.8477
N 3.5498 -3.0271 -0.8342
H -3.0893 3.9970 -1.8136
H 4.5448 -3.1671 -0.8790
F 3.5282 2.9273 1.5458
C 3.5592 -0.1336 1.4500
H 4.1862 0.3361 2.1934
S -2.7892 0.4890 0.7399
C -3.5575 -1.0507 0.4938
C -1.8934 0.6471 -0.8394
H -2.5532 0.2872 -1.6286
H -3.4485 2.4298 -2.5615
C 2.3185 0.4088 1.1878

Harmonic vibrations (cm^-1): 14, 18, 35, 38, 45, 52, 72, 74, 92, 109, 116, 134, 165, 177, 196, 236, 246, 262, 278, 288, 294, 330, 358, 367, 371, 445, 462, 506, 510, 518, 557, 588, 604, 613, 633, 646, 646, 678, 679, 707, 731, 737, 756, 793, 814, 836, 843, 870, 888, 901, 930, 952, 975, 982, 989, 1001, 1015, 1029, 1074, 1103, 1118, 1149, 1163, 1192, 1201, 1225, 1251, 1263, 1275, 1284, 1299, 1308, 1328, 1353, 1360, 1371, 1413, 1434, 1475, 1491, 1492, 1512, 1561, 1569, 1651, 1659, 1673, 3018, 3046, 3080, 3083, 3136, 3150, 3191, 3202, 3216, 3275, 3573, 3676
Zero-point energy: 6.639 eV
Entropy at 298.15 K (vibrations below 60 cm^-1 counted as 60): 666.8 J/(mol K)
Rotational constants (GHz): 0.283, 0.140, 0.109

## c1ncc2cc3nn[nH]c3cc2n1, C8H5N5

18
C8H5N5
H 0.0088 2.9843 -2.4425
C 0.1827 1.3750 -1.0306
C 0.1807 -1.8425 1.6100
C 1.3285 1.1479 -0.2352
N -0.8626 -2.6212 1.6940
H -1.8288 0.7348 -1.5774
C -0.8974 -0.4931 -0.0775
H 1.0269 -2.0692 2.2507
C -0.9446 0.5772 -0.9789
H 2.2579 -0.0828 1.2697
C 0.2561 -0.7275 0.7310
C 1.3858 0.0967 0.6569
H -2.7687 -2.9549 0.9464
N 2.2693 2.1214 -0.5304
C -1.9098 -2.3019 0.8690
N 0.5258 2.4782 -1.7477
N 1.7780 2.8969 -1.4251
N -1.9886 -1.3192 0.0176

Harmonic vibrations (cm^-1): 107, 146, 278, 289, 312, 406, 412, 422, 448, 483, 578, 600, 649, 689, 766, 773, 793, 797, 850, 871, 888, 939, 953, 994, 1008, 1029, 1078, 1161, 1181, 1244, 1286, 1290, 1305, 1373, 1400, 1415, 1423, 1455, 1498, 1525, 1628, 1638, 1682, 3148, 3192, 3203, 3220, 3682
Zero-point energy: 3.503 eV
Entropy at 298.15 K (vibrations below 60 cm^-1 counted as 60): 378.4 J/(mol K)
Rotational constants (GHz): 2.631, 0.568, 0.467

## N#C[C@@H](O)CCCl, C4H6ClNO

13
C4H6ClNO
Cl -1.7767 0.6486 1.8615
C 1.9197 0.6391 -0.6983
C -1.3084 -0.7184 0.8067
C 0.4737 0.5818 -0.4043
N 3.0499 0.6938 -0.9362
H 0.7749 -0.6367 1.3306
C 0.1565 -0.6456 0.4341
O -0.2837 0.4890 -1.5934
H 0.4119 -1.5329 -0.1479
H 0.2129 1.4810 0.1588
H -1.9433 -0.6680 -0.0711
H -0.1669 1.2930 -2.1041
H -1.5203 -1.6248 1.3636

Harmonic vibrations (cm^-1): 57, 109, 150, 240, 252, 291, 379, 472, 535, 587, 698, 791, 959, 976, 1000, 1087, 1107, 1190, 1230, 1311, 1333, 1349, 1395, 1432, 1472, 1492, 2289, 3051, 3061, 3107, 3119, 3174, 3841
Zero-point energy: 2.699 eV
Entropy at 298.15 K (vibrations below 60 cm^-1 counted as 60): 369.4 J/(mol K)
Rotational constants (GHz): 4.598, 1.043, 0.990